**Calculated bond dissociation enthalpies (gas phase, 298.15 K, ±0.5 kcal/mol)**

c1coc(N2CCN=N2)c1

bond: radicals formed | bond dissociation enthalpy (kcal/mol)
C-H: [CH]1CN(c2ccco2)N=N1 + hydrogen atom ([H]) | 80.8
C-H: [CH]1CN=NN1c1ccco1 + hydrogen atom ([H]) | 90.4
C-N: [c]1ccco1 + C1CN=N[N]1 | 99.1
C-H: [c]1coc(N2CCN=N2)c1 + hydrogen atom ([H]) | 119.8
C-H: [c]1ccc(N2CCN=N2)o1 + hydrogen atom ([H]) | 120.4
C-H: [c]1ccoc1N1CCN=N1 + hydrogen atom ([H]) | 121.4

c1csc(C2CN=NN2)c1

C-H: c1csc([C]2CN=NN2)c1 + hydrogen atom ([H]) | 79.0
C-H: [CH]1N=NNC1c1cccs1 + hydrogen atom ([H]) | 83.8
N-H: c1csc(C2CN=N[N]2)c1 + hydrogen atom ([H]) | 94.6
C-C: [c]1cccs1 + [CH]1CN=NN1 | 99.3
C-H: [c]1ccsc1C1CN=NN1 + hydrogen atom ([H]) | 115.5
C-H: [c]1csc(C2CN=NN2)c1 + hydrogen atom ([H]) | 115.6
C-H: [c]1ccc(C2CN=NN2)s1 + hydrogen atom ([H]) | 117.6